Proton affinities, calculated (isolated molecules, 298.15 K, ±2 kJ/mol):

C=CC(N=C=O)C(C)=O

| ion formed | atom | proton affinity (kJ/mol) |
| --- | --- | --- |
| C=CC(N=C=O)C(C)=[OH+] | O | 825 |
| C=CC([NH+]=C=O)C(C)=O | N | 812 |

COCC(C)C(C)=O

| ion formed | atom | proton affinity (kJ/mol) |
| --- | --- | --- |
| COCC(C)C(C)=[OH+] | O | 888 |